Deprotonation enthalpies, computed (gas phase, 298.15 K, ±0.5 kcal/mol)

**C#CCNc1cccc(C)c1**

ion formed,atom,deprotonation enthalpy (kcal/mol)
C#CC[N-]c1cccc(C)c1,N,360.7
[C-]#CCNc1cccc(C)c1,C,371.3

**Cc1ccc(C=CC(O)C(C)C)cc1**

ion formed,atom,deprotonation enthalpy (kcal/mol)
Cc1ccc(C=CC([O-])C(C)C)cc1,O,366.9

**CCC1CCC(=O)C(S)C1**

ion formed,atom,deprotonation enthalpy (kcal/mol)
CCC1CCC(=O)C([S-])C1,S,341.9
CCC1CCC(=O)[C-](S)C1,C,355.1

**CC(=O)CC(=O)F**

ion formed,atom,deprotonation enthalpy (kcal/mol)
CC(=O)[CH-]C(=O)F,C,331.2
[CH2-]C(=O)CC(=O)F,C,355.1

**C#Cc1cc2cccc(CC)c2[nH]1**

ion formed,atom,deprotonation enthalpy (kcal/mol)
C#Cc1cc2cccc(CC)c2[n-]1,N,342.7
[C-]#Cc1cc2cccc(CC)c2[nH]1,C,364.6

**CC(=O)CCC(=O)CC(O)Oc1ccccc1**

ion formed,atom,deprotonation enthalpy (kcal/mol)
CC(=O)C[CH-]C(=O)CC(O)Oc1ccccc1,C,339.4
CC(=O)CCC(=O)[CH-]C(O)Oc1ccccc1,C,341.6
[CH2-]C(=O)CCC(=O)CC(O)Oc1ccccc1,C,349.3
CC(=O)[CH-]CC(=O)CC(O)Oc1ccccc1,C,357.2